Electron affinities of radicals, computed (gas phase, 298.15 K, ±2 kJ/mol)

| radical | anion | electron affinity (kJ/mol) |
| --- | --- | --- |
| [CH2]C(=O)c1ncccc1C | [CH2-]C(=O)c1ncccc1C | 191 |
| [CH2]C(=O)c1cccnc1N(C)C | [CH2-]C(=O)c1cccnc1N(C)C | 203 |
| [CH2]C(=O)c1ncccc1-c1ccccc1 | [CH2-]C(=O)c1ncccc1-c1ccccc1 | 203 |
| [CH2]C(=O)c1ncccc1Br | [CH2-]C(=O)c1ncccc1Br | 206 |
| [CH2]C(=O)c1cccnc1C1CC1 | [CH2-]C(=O)c1cccnc1C1CC1 | 220 |
| [CH2]C(=O)c1cccnc1C(C)(C)C | [CH2-]C(=O)c1cccnc1C(C)(C)C | 230 |
| [CH2]C(=O)c1cccnc1C(F)(F)F | [CH2-]C(=O)c1cccnc1C(F)(F)F | 232 |
| [CH2]C(=O)c1cccnc1Cc1ccccc1 | [CH2-]C(=O)c1cccnc1Cc1ccccc1 | 235 |
| [CH2]C(=O)c1cccnc1C=O | [CH2-]C(=O)c1cccnc1C=O | 239 |
| [CH2]C(=O)c1cccnc1C(N)=O | [CH2-]C(=O)c1cccnc1C(N)=O | 248 |
| CC(=O)c1cccnc1[S] | CC(=O)c1cccnc1[S-] | 271 |
| CC(=O)c1cccnc1[O] | CC(=O)c1cccnc1[O-] | 315 |
| CC(=O)c1cccnc1C([NH])=O | CC(=O)c1cccnc1C([NH-])=O | 322 |